Bond dissociation enthalpies, computed (isolated molecules, 298.15 K, machine-learned potential, ±2 kJ/mol)

c1cc2[nH]ccc2nn1:

bond: radicals formed, bond dissociation enthalpy (kJ/mol)
C-H: [c]1c[nH]c2ccnnc12 + [H], 507
C-H: [c]1cc2nnccc2[nH]1 + [H], 499
C-H: [c]1cnnc2cc[nH]c12 + [H], 464
C-H: [c]1cc2[nH]ccc2nn1 + [H], 458
N-H: C1=Cc2nnccc2[N]1 + [H], 398

CC(=O)Oc1ccc2cc(C(C)C)oc2c1:

C-H: CC(=O)Oc1ccc2[c]c(C(C)C)oc2c1 + [H], 502
C-H: CC(=O)Oc1[c]c2oc(C(C)C)cc2cc1 + [H], 483
C-H: CC(=O)Oc1[c]cc2cc(C(C)C)oc2c1 + [H], 480
C-H: CC(=O)Oc1c[c]c2cc(C(C)C)oc2c1 + [H], 475
C-C: CC(=O)Oc1ccc2c[c]oc2c1 + C[CH]C, 467
C-H: [CH2]C(C)c1cc2ccc(OC(C)=O)cc2o1 + [H], 429
C-O: CC([O])=O + CC(C)c1cc2cc[c]cc2o1, 417
C-H: [CH2]C(=O)Oc1ccc2cc(C(C)C)oc2c1 + [H], 412
C-C: [CH3] + CC(C)c1cc2ccc(O[C]=O)cc2o1, 392
C-H: C[C](C)c1cc2ccc(OC(C)=O)cc2o1 + [H], 344
C-C: C[CH]c1cc2ccc(OC(C)=O)cc2o1 + [CH3], 309
C-O: C[C]=O + CC(C)c1cc2ccc([O])cc2o1, 300

CC(C)C1CCN(S)C(=O)C1:

C-H: [CH2]C(C)C1CCN(S)C(=O)C1 + [H], 425
C-H: CC(C)C1[CH]CN(S)C(=O)C1 + [H], 417
C-H: CC(C)[C]1CCN(S)C(=O)C1 + [H], 407
C-H: C[C](C)C1CCN(S)C(=O)C1 + [H], 405
C-H: CC(C)C1[CH]C(=O)N(S)CC1 + [H], 390
C-H: CC(C)C1C[CH]N(S)C(=O)C1 + [H], 384
C-C: [CH3] + C[CH]C1CCN(S)C(=O)C1, 366
C-C: C[CH]C + O=C1C[CH]CCN1S, 361
S-H: CC(C)C1CCN([S])C(=O)C1 + [H], 317
N-S: CC(C)C1CC[N]C(=O)C1 + [SH], 288

CS(=O)(=O)c1cc2ccc(CN)cc2o1:

C-H: CS(=O)(=O)c1[c]c2ccc(CN)cc2o1 + [H], 509
C-H: CS(=O)(=O)c1cc2ccc(CN)[c]c2o1 + [H], 484
C-H: CS(=O)(=O)c1cc2[c]cc(CN)cc2o1 + [H], 476
C-H: CS(=O)(=O)c1cc2c[c]c(CN)cc2o1 + [H], 474
C-H: [CH2]S(=O)(=O)c1cc2ccc(CN)cc2o1 + [H], 436
N-H: CS(=O)(=O)c1cc2ccc(C[NH])cc2o1 + [H], 418
C-C: CS(=O)(=O)c1cc2cc[c]cc2o1 + [CH2]N, 402
C-S: C[S](=O)=O + NCc1ccc2c[c]oc2c1, 359
C-H: CS(=O)(=O)c1cc2ccc([CH]N)cc2o1 + [H], 329
C-S: [CH3] + NCc1ccc2cc([S](=O)=O)oc2c1, 307
C-N: [CH2]c1ccc2cc(S(C)(=O)=O)oc2c1 + [NH2], 304